# Geometry, calculated (gas phase, Å, at the energy minimum)

## CC(=O)N/C=C\c1cccc(S)c1, C10H11NOS

Rotational constants (GHz): 1.059, 0.379, 0.297

24
C10H11NOS
O -3.377 -2.459 -0.149
C 2.671 1.939 0.140
H -2.990 -0.468 1.120
H 3.683 2.217 -0.119
H -1.817 1.454 1.943
N -1.478 -1.220 -0.069
H -2.129 -3.792 -1.979
H 0.586 1.817 2.816
H -0.610 -2.881 -1.808
H -0.510 -1.170 -0.335
C -1.319 0.831 1.212
H -0.188 0.783 -1.267
C 0.496 1.106 -0.492
H 2.894 2.452 2.205
C -1.986 -0.252 0.788
C 0.047 1.214 0.827
C 1.801 1.458 -0.836
S 2.265 1.287 -2.529
H 3.546 1.635 -2.371
H -1.066 -4.096 -0.607
C -2.213 -2.316 -0.458
C 0.925 1.716 1.794
C 2.221 2.070 1.449
C -1.449 -3.325 -1.275

## CC(=O)Nc1cccc(/C=C\C2CCC2)c1, C14H17NO

Rotational constants (GHz): 0.606, 0.418, 0.260

33
C14H17NO
H 2.954 1.150 -2.007
C 2.176 -2.343 0.731
H -0.435 2.348 -0.561
H -0.433 -3.290 2.675
C 1.396 -3.135 1.563
C 0.524 -0.588 0.854
C -0.260 -1.392 1.678
H 0.201 0.569 -4.021
H -4.378 0.107 1.826
C 1.739 -1.070 0.356
H -1.895 -1.570 2.901
C -0.511 2.373 -2.831
C 0.185 2.324 -1.454
C 2.585 -0.253 -0.525
C -2.259 0.102 1.820
C 0.785 0.949 -1.862
H 3.123 -2.712 0.361
H -0.569 3.332 -3.339
O -1.935 0.894 0.956
C -3.575 0.229 2.550
H 0.971 3.076 -1.381
H -3.644 1.234 2.957
C 2.179 0.622 -1.459
H 1.401 1.851 -3.753
H 1.734 -4.122 1.845
N -1.492 -0.962 2.210
H 3.653 -0.406 -0.409
C 0.177 -2.669 2.031
H -1.507 1.935 -2.778
H -3.703 -0.496 3.352
C 0.526 1.349 -3.336
H 0.195 0.409 0.622
H 0.094 0.159 -1.569

## CC(=O)Nc1cccc(/C=C\CF)c1, C11H12FNO

Rotational constants (GHz): 0.779, 0.495, 0.317

26
C11H12FNO
H 4.592 -0.588 0.836
C -1.571 0.648 -0.634
O 2.144 0.140 1.254
C 0.432 -0.663 -0.976
C -2.323 1.681 0.090
C -2.206 2.000 1.385
H -3.062 2.217 -0.494
C -1.324 1.352 2.400
C -2.187 -0.033 -1.687
C 3.869 -1.312 0.473
H -0.376 1.878 2.523
H -1.117 0.310 2.165
H -1.979 -1.562 -3.177
F -1.976 1.392 3.630
C -0.248 0.346 -0.297
C 2.517 -0.643 0.402
C -1.500 -1.029 -2.368
H 3.812 -2.125 1.196
H -3.204 0.211 -1.959
H 0.333 -2.132 -2.543
H 0.268 0.901 0.465
C -0.199 -1.352 -2.012
N 1.760 -1.019 -0.677
H 4.201 -1.713 -0.482
H -2.826 2.795 1.781
H 2.171 -1.698 -1.291

## CC(=O)Nc1cccc(/C=C\O)c1, C10H11NO2

Rotational constants (GHz): 1.087, 0.610, 0.401

24
C10H11NO2
N -0.278 0.174 1.907
H -0.493 -1.151 -0.374
C -0.381 -0.088 -0.511
C -0.291 2.114 0.471
C 0.297 -1.578 -3.087
H -0.047 -2.292 3.897
C -0.336 1.858 -1.927
H 0.287 -2.120 -4.022
C -0.310 0.729 0.613
H -0.244 2.748 1.347
H -0.771 -0.009 -3.888
O 0.804 -1.779 1.439
H 1.053 -1.747 -1.328
C -0.324 2.670 -0.802
O 1.001 -2.250 -2.150
H -0.324 2.297 -2.914
H 1.394 -1.299 4.056
C 0.356 -1.297 3.731
C -0.348 0.465 -1.794
H -0.531 0.786 2.662
H -0.316 3.745 -0.913
H -0.205 -0.576 4.322
C 0.325 -1.010 2.250
C -0.317 -0.389 -2.983

## CC(=O)Nc1cccc(/C=C/[N+](=O)[O-])c1, C10H10N2O3

Rotational constants (GHz): 0.902, 0.307, 0.229

25
C10H10N2O3
H -1.086 1.849 4.231
C 1.150 -2.031 -1.090
H -0.647 0.744 -0.275
N 0.545 0.584 2.128
C 1.825 -2.203 0.114
C 0.256 -0.972 -1.240
O -1.030 2.059 1.381
C -0.435 -0.827 -2.519
H 0.660 2.125 4.162
C -0.302 1.656 2.266
H 1.094 0.349 2.936
C -1.342 0.105 -2.812
H 2.518 -3.023 0.235
O -2.775 1.022 -4.316
C 0.037 -0.082 -0.181
C -0.281 2.283 3.639
C 0.712 -0.261 1.020
H 1.314 -2.715 -1.911
N -1.953 0.132 -4.130
H 2.135 -1.463 2.099
H -0.194 -1.538 -3.299
O -1.627 -0.705 -4.960
H -1.716 0.890 -2.177
H -0.469 3.346 3.536
C 1.610 -1.326 1.162